**Effects of one substituent, computed (isolated molecules, 298.15 K, ±0.6 kcal/mol)**

**Bond dissociation enthalpy**

substituent,molecule,product,bond dissociation enthalpy (kcal/mol)
carbamoyl,C#CCCc1cccc(C(N)=O)c1,C#CCCc1[c]c(C(N)=O)ccc1 + [H],110.5
methoxycarbonyl,C#CCCc1cccc(C(=O)OC)c1,C#CCCc1[c]c(C(=O)OC)ccc1 + [H],113.5
acetoxy,C#CCCc1cccc(OC(C)=O)c1,C#CCCc1[c]c(OC(C)=O)ccc1 + [H],113.3
carboxy,C#CCCc1cccc(C(=O)O)c1,C#CCCc1[c]c(C(=O)O)ccc1 + [H],113.7
ethynyl,C#CCCc1cccc(C#C)c1,C#CCCc1[c]c(C#C)ccc1 + [H],113.8

substituent,molecule,product,bond dissociation enthalpy (kcal/mol)
acetoxy,CC(=O)Oc1cccc(C(=O)CC(N)=O)c1,CC(=O)Oc1c[c]ccc1 + NC(=O)C[C]=O,99.4
acetamido,CC(=O)Nc1cccc(C(=O)CC(N)=O)c1,CC(=O)Nc1c[c]ccc1 + NC(=O)C[C]=O,100.1
H,NC(=O)CC(=O)c1ccccc1,NC(=O)C[C]=O + [c]1ccccc1,99.3
vinyl,C=Cc1cccc(C(=O)CC(N)=O)c1,C=Cc1c[c]ccc1 + NC(=O)C[C]=O,99.9
bromo,NC(=O)CC(=O)c1cccc(Br)c1,NC(=O)C[C]=O + Brc1c[c]ccc1,98.8

**Loss of hydrogen from the alcohol**

substituent,molecule,product,reaction enthalpy (kcal/mol)
phenyl,N#CCOC(=O)C(O)c1ccccc1,N#CCOC(=O)C(=O)c1ccccc1 + [H][H],20.0
methoxycarbonyl,COC(=O)C(O)C(=O)OCC#N,COC(=O)C(=O)C(=O)OCC#N + [H][H],29.5
fluoro,N#CCOC(=O)C(O)F,N#CCOC(=O)C(=O)F + [H][H],17.2
cyclopropyl,N#CCOC(=O)C(O)C1CC1,N#CCOC(=O)C(=O)C1CC1 + [H][H],19.1
tert-butyl,CC(C)(C)C(O)C(=O)OCC#N,CC(C)(C)C(=O)C(=O)OCC#N + [H][H],22.5